## Calculated conformers of CC(C)(C)[C@@H]1CS[C@@H]2N[C@@H]3[C@H](CCCC[C@H]3F)[C@@H](S(N)(=O)=O)[C@@H]12 (gas phase, atoms numbered as in the SMILES, hydrogens last, ±0.4 kJ/mol)

conformer: shape, energy above the lowest (kJ/mol)
- 1: C1-C2-C5-C6 -163°; C11-C18-S19-N20 38°; C18-S19-N20-H50 -90°; hydrogen bond N20-H···N9 2.05 Å, 0.0
- 2: C1-C2-C5-C6 75°; C11-C18-S19-N20 29°; C18-S19-N20-H50 -175°; hydrogen bond N20-H···N9 2.11 Å, 4.5
- 3: C1-C2-C5-C6 -67°; C11-C18-S19-N20 -39°; C18-S19-N20-H50 116°, 7.9
- 4: C1-C2-C5-C6 -68°; C11-C18-S19-N20 81°; C18-S19-N20-H50 115°, 10.3